One bond to hydrogen stretched or pressed: computed positions (Å) and forces (eV/Å, ±0.009); atoms in the order of the SMILES, hydrogens last

molecule                 bond    relaxed length (Å)  length (Å)  force on H, away from its neighbour (eV/Å)  energy above the relaxed shape (eV)
N=C(CO)OC[C@H]1CO1       C6–H15  1.090               1.307       -3.953                                      0.530
CS[C@H](Cl)C[Si](C)(C)C  C1–H11  1.088               0.958       6.431                                       0.369
C=C(Cl)/C=C\C(C)C        C6–H13  1.091               0.960       6.300                                       0.361

N=C(CO)OC[C@H]1CO1

atom  x (Å)   y (Å)   z (Å)   Fx (eV/Å)  Fy (eV/Å)  Fz (eV/Å)
N1    -1.820  1.059   0.182   0.027      0.006      -0.004
C2    -1.025  0.686   -0.727  -0.087     0.050      -0.012
C3    -1.237  0.758   -2.221  0.006      0.001      0.014
O4    -2.540  1.174   -2.557  0.008      0.003      -0.004
O5    0.179   0.150   -0.461  -0.006     -0.096     0.331
C6    0.502   0.039   0.928   -2.439     -1.832     1.391
C7    1.822   -0.645  1.017   -0.161     -0.176     0.095
C8    2.145   -1.461  2.185   0.004      -0.012     -0.007
O9    1.796   -2.070  0.940   0.055      0.019      0.005
H10   -2.652  1.447   -0.255  -0.015     0.006      -0.027
H11   -0.549  1.494   -2.634  -0.002     -0.006     -0.001
H12   -0.984  -0.210  -2.656  0.003      -0.009     -0.013
H13   -3.131  0.425   -2.462  -0.004     0.000      0.003
H14   0.538   1.036   1.369   -0.173     -0.096     0.082
H15   -0.421  -0.655  1.541   2.808      2.100      -1.825
H16   2.634   -0.189  0.462   -0.021     0.026      -0.013
H17   3.179   -1.579  2.480   0.007      0.003      -0.005
H18   1.409   -1.575  2.970   -0.010     0.011      -0.011

CS[C@H](Cl)C[Si](C)(C)C

atom  x (Å)   y (Å)   z (Å)   Fx (eV/Å)  Fy (eV/Å)  Fz (eV/Å)
C1    -2.428  2.744   -0.537  3.424      4.642      2.266
S2    -0.762  2.159   -0.197  0.057      0.029      0.016
C3    -1.130  0.874   0.995   -0.048     -0.028     -0.025
Cl4   -1.895  1.559   2.492   0.002      0.000      0.010
C5    0.122   0.102   1.348   0.009      -0.002     0.007
Si6   0.912   -0.890  -0.062  0.013      -0.004     -0.003
C7    1.886   -2.264  0.750   -0.015     0.011      -0.012
C8    2.073   0.154   -1.083  -0.020     0.023      -0.005
C9    -0.437  -1.610  -1.135  -0.004     -0.013     0.021
H10   -2.338  3.530   -1.283  0.049      0.063      0.056
H11   -2.970  2.037   -0.888  -3.589     -4.788     -2.357
H12   -2.875  3.149   0.367   0.068      0.079      0.014
H13   -1.900  0.222   0.586   0.026      0.009      0.025
H14   -0.138  -0.609  2.136   0.001      0.001      0.002
H15   0.857   0.786   1.782   -0.008     -0.002     -0.010
H16   2.398   -2.872  0.004   0.001      -0.002     -0.002
H17   2.642   -1.862  1.426   0.009      0.003      0.007
H18   1.236   -2.921  1.329   -0.003     -0.007     0.005
H19   1.540   0.927   -1.634  0.012      -0.018     0.013
H20   2.817   0.642   -0.452  0.005      -0.001     0.002
H21   2.608   -0.470  -1.801  0.002      -0.008     -0.007
H22   -0.010  -2.252  -1.907  0.001      -0.005     -0.008
H23   -1.134  -2.215  -0.552  0.011      0.007      -0.005
H24   -1.002  -0.822  -1.634  -0.004     0.009      -0.008

C=C(Cl)/C=C\C(C)C

atom  x (Å)   y (Å)   z (Å)   Fx (eV/Å)  Fy (eV/Å)  Fz (eV/Å)
C1    -2.522  0.584   0.098   0.026      -0.005     0.003
C2    -2.043  0.237   -1.095  0.003      -0.006     0.004
Cl3   -3.092  -0.564  -2.237  -0.006     -0.001     0.006
C4    -0.695  0.482   -1.616  0.038      -0.015     0.017
C5    0.452   0.262   -0.961  0.115      0.057      -0.102
C6    0.643   -0.311  0.410   5.211      2.123      -2.004
C7    1.137   0.771   1.371   0.096      0.029      -0.010
C8    1.641   -1.464  0.352   0.095      0.005      -0.051
H9    -1.889  1.122   0.789   -0.005     -0.009     -0.003
H10   -3.537  0.356   0.385   0.001      -0.001     0.010
H11   -0.654  0.844   -2.636  -0.005     -0.002     0.009
H12   1.371   0.506   -1.487  -0.024     0.013      -0.008
H13   -0.199  -0.646  0.728   -5.520     -2.193     2.101
H14   1.310   0.352   2.363   -0.009     -0.001     -0.004
H15   0.419   1.585   1.461   -0.011     0.004      -0.007
H16   2.078   1.193   1.017   0.006      0.016      0.017
H17   2.609   -1.115  -0.014  -0.011     -0.022     0.010
H18   1.293   -2.254  -0.313  0.000      0.010      0.006
H19   1.792   -1.891  1.343   0.002      -0.003     0.009